**Reaction enthalpies from bond strengths, computed (gas phase, 298.15 K, bond dissociation enthalpies in kcal/mol, ±0.6 kcal/mol)**

O=C(CC1CC1)Nc1cccc(CO)c1 + N → Nc1cccc(NC(=O)CC2CC2)c1 + CO; broken C-C in O=C(CC1CC1)Nc1cccc(CO)c1 99.3, N-H in N 107.2; formed C-N in Nc1cccc(NC(=O)CC2CC2)c1 104.7, C-H in CO 96.0; ΔH 206.5 - 200.7 = 5.8 kcal/mol

O=C(CCO)Nc1cccc(C(=O)O)c1 + BrBr → OCBr + O=C(CBr)Nc1cccc(C(=O)O)c1; broken C-C in O=C(CCO)Nc1cccc(C(=O)O)c1 84.8, Br-Br in BrBr 46.0; formed C-Br in OCBr 68.7, C-Br in O=C(CBr)Nc1cccc(C(=O)O)c1 65.6; ΔH 130.8 - 134.3 = -3.5 kcal/mol